Distorted molecules: calculated positions (Å) and forces (eV/Å, ±0.009); atoms in the order of the SMILES, hydrogens last

OB(O)[C@@H]1CC[C@H](c2ccco2)C1

Energy above the relaxed shape: 0.334 eV

atom x y z Fx Fy Fz
O1 1.100 2.167 0.118 0.007 0.021 -0.016
B2 1.006 1.926 -1.220 0.009 0.032 0.017
O3 1.236 2.978 -2.062 -0.007 -0.030 -0.019
C4 0.621 0.542 -1.881 -0.015 -0.009 -0.004
C5 -0.903 0.464 -2.121 0.022 -0.033 0.014
C6 -1.444 0.033 -0.761 -0.001 0.012 -0.009
C7 -0.443 -1.042 -0.285 0.008 0.047 -0.026
C8 -0.312 -1.120 1.190 0.216 0.359 0.561
C9 -0.576 -2.074 2.116 0.181 0.331 0.409
C10 -0.211 -1.526 3.392 0.822 2.045 0.194
C11 0.281 -0.216 3.199 -2.932 -6.254 -4.049
O12 0.198 -0.009 1.812 0.315 0.604 0.614
C13 0.893 -0.703 -1.012 0.018 -0.001 -0.001
H14 0.890 1.419 0.687 -0.016 -0.034 0.019
H15 1.424 3.780 -1.571 0.002 0.010 0.015
H16 1.153 0.478 -2.831 0.001 -0.001 -0.002
H17 -1.120 -0.305 -2.866 -0.005 0.010 0.003
H18 -1.332 1.400 -2.475 -0.008 0.011 0.002
H19 -2.463 -0.349 -0.796 -0.013 -0.005 0.000
H20 -1.432 0.879 -0.072 0.006 -0.004 0.001
H21 -0.793 -2.020 -0.616 0.001 -0.007 0.017
H22 -0.979 -3.049 1.914 -0.007 -0.023 0.046
H23 -0.283 -2.000 4.355 -0.045 -0.110 0.016
H24 0.632 0.507 3.773 1.447 3.029 2.199
H25 1.182 -1.546 -1.639 0.000 0.001 0.002
H26 1.704 -0.551 -0.300 -0.009 0.000 -0.002

O=C[C@@H](/C=C\Oc1ccccc1)CC(=O)O

Energy above the relaxed shape: 6.269 eV

atom x y z Fx Fy Fz
O1 2.410 -1.877 3.130 -3.123 0.001 -2.896
C2 1.603 -1.706 2.160 6.694 6.243 4.441
C3 1.465 -0.259 1.515 -2.746 -1.299 0.572
C4 -0.079 -0.001 1.733 -1.190 -0.186 -1.287
C5 -1.134 -0.253 0.868 4.576 0.951 1.738
O6 -0.837 -0.720 -0.311 -0.985 -1.498 -4.457
C7 -1.741 -0.422 -1.433 1.527 5.277 5.085
C8 -2.309 0.872 -1.471 0.276 0.313 0.382
C9 -3.047 1.223 -2.688 2.215 13.757 17.762
C10 -3.104 0.415 -3.477 -4.047 -15.867 -21.368
C11 -2.554 -0.894 -3.546 1.226 -0.793 -0.012
C12 -1.731 -1.209 -2.483 -0.434 -4.110 -2.417
C13 2.331 0.830 2.082 -2.404 -1.561 5.282
C14 3.791 0.614 1.918 -3.744 -0.002 -5.563
O15 4.087 0.006 0.857 1.224 0.794 3.364
O16 4.516 1.480 2.574 -3.926 0.924 2.262
H17 1.171 -2.387 1.621 -2.801 -4.536 -2.469
H18 1.576 -0.308 0.450 0.249 -0.495 -0.654
H19 -0.483 0.366 2.641 0.381 0.331 1.206
H20 -2.106 0.049 0.983 -2.254 0.538 0.962
H21 -2.096 1.633 -0.662 -0.443 -1.148 -1.009
H22 -3.614 2.116 -2.703 0.001 0.984 -0.058
H23 -3.720 0.607 -4.558 1.366 -0.220 2.954
H24 -2.650 -1.658 -4.380 -0.125 1.605 1.005
H25 -1.219 -2.168 -2.357 -0.150 0.289 -0.439
H26 2.057 0.749 3.267 0.920 0.424 -2.361
H27 1.893 1.790 1.843 0.726 0.392 -0.481
H28 5.280 1.166 2.294 6.989 -1.104 -1.543

O=C1OC[C@@H](Br)[C@H]1[C@@H]1CO1

Energy above the relaxed shape: 1.184 eV

atom x y z Fx Fy Fz
O1 1.001 0.197 -2.382 -3.066 -1.972 3.805
C2 0.341 -0.348 -1.427 2.784 2.736 -3.544
O3 0.572 -1.572 -1.042 0.696 -1.557 0.484
C4 -0.115 -1.853 0.199 -2.662 -2.359 -2.367
C5 -1.268 -0.828 0.129 -2.139 -5.377 1.597
Br6 -2.046 -0.738 1.897 -0.180 0.319 0.079
C7 -0.667 0.263 -0.463 2.588 5.639 -2.142
C8 0.106 1.192 0.517 -0.116 0.022 0.541
C9 1.402 1.891 0.217 -2.491 0.307 2.688
O10 1.342 0.753 1.124 -0.533 -0.069 -1.007
H11 0.506 -1.786 1.018 1.490 0.658 1.579
H12 -0.502 -2.945 0.151 0.610 1.886 -0.044
H13 -2.065 -1.283 -0.513 0.592 0.526 0.592
H14 -1.323 0.952 -1.017 0.090 -0.316 0.181
H15 -0.660 1.570 1.241 1.144 0.153 -0.540
H16 1.815 1.735 -0.738 0.766 -0.021 -0.782
H17 1.489 2.819 0.826 0.428 -0.576 -1.121

C=C[C@@H](CCO)OC(=O)CBr

Energy above the relaxed shape: 1.998 eV

atom x y z Fx Fy Fz
C1 -1.718 2.435 -1.156 1.995 -0.177 5.371
C2 -1.098 1.784 -0.031 -3.713 4.571 -3.537
C3 -0.688 0.399 0.058 -0.313 -0.192 -0.099
C4 -0.612 -0.320 -1.308 -2.161 -0.159 2.123
C5 -0.196 -1.756 -1.109 4.108 1.464 -1.413
O6 -1.044 -2.452 -0.348 -1.000 -1.121 3.560
O7 0.609 0.510 0.640 -0.154 2.337 -2.318
C8 0.952 -0.365 1.488 9.274 8.292 -1.728
O9 0.399 -1.229 1.860 -7.479 -10.990 4.668
C10 2.407 -0.074 1.923 -0.671 -1.586 0.137
Br11 3.529 -0.937 0.618 0.286 -0.062 -0.107
H12 -1.706 1.954 -2.042 -0.321 -1.362 -2.862
H13 -2.109 3.476 -1.113 0.497 -1.062 0.194
H14 -1.163 2.441 0.830 0.462 -0.598 0.462
H15 -1.317 -0.059 0.845 0.072 -0.347 -0.832
H16 -0.090 0.328 -1.965 0.941 0.064 -0.731
H17 -1.653 -0.397 -1.651 0.134 0.286 -0.083
H18 -0.156 -2.227 -2.060 -0.074 -0.438 -1.031
H19 0.923 -1.763 -0.795 -1.632 -0.219 0.040
H20 -0.795 -2.323 0.615 -0.504 -0.190 -1.683
H21 2.617 -0.513 2.881 -0.051 -0.453 0.186
H22 2.676 0.923 1.974 0.303 1.941 -0.317

Cc1ccc([C@@H](CO)CCC(=O)O)cc1

Energy above the relaxed shape: 7.167 eV

atom x y z Fx Fy Fz
C1 4.120 -1.716 -1.226 -2.381 0.747 -1.218
C2 2.673 -1.397 -0.827 0.184 -0.881 -1.511
C3 2.415 -0.864 0.401 -5.291 0.157 -2.831
C4 0.975 -0.478 0.663 4.230 -0.941 1.534
C5 -0.010 -0.852 -0.169 -2.458 0.437 -0.676
C6 -1.595 -0.422 0.028 4.090 -7.180 3.147
C7 -1.855 -0.416 1.604 2.382 1.895 0.276
O8 -3.170 -0.159 1.877 0.874 -9.150 1.703
C9 -1.942 0.651 -0.821 -6.665 7.374 24.139
C10 -1.233 2.071 -0.256 2.032 -4.399 0.059
C11 -1.912 2.749 0.914 16.313 3.819 -9.501
O12 -2.766 2.473 1.483 -14.338 -3.817 9.117
O13 -0.991 3.772 1.235 -1.806 0.251 1.251
C14 0.329 -1.576 -1.352 0.473 2.458 2.893
C15 1.587 -1.738 -1.731 3.255 -1.381 -0.088
H16 4.535 -0.930 -1.834 0.230 0.380 -0.072
H17 4.664 -1.860 -0.366 1.511 -0.227 1.834
H18 4.149 -2.603 -1.814 0.039 -0.778 -0.411
H19 3.240 -0.568 0.894 2.125 0.990 2.523
H20 0.856 -0.107 1.666 -0.582 0.567 -0.040
H21 -2.049 -1.461 -0.218 0.036 1.840 -0.276
H22 -1.537 -1.357 2.184 -0.568 1.036 -1.572
H23 -1.177 0.400 2.113 -1.058 -1.161 -0.959
H24 -3.425 0.639 1.773 -2.090 8.487 -1.179
H25 -1.773 0.570 -1.604 4.391 -2.388 -22.356
H26 -3.039 0.826 -0.515 1.129 -0.037 -1.474
H27 -0.020 1.840 -0.058 -3.405 0.629 0.001
H28 -1.176 2.696 -1.069 -0.111 1.801 -1.833
H29 -1.402 4.157 2.041 0.663 0.086 -0.586
H30 -0.437 -1.856 -1.914 -3.108 -1.364 -2.563
H31 1.817 -2.340 -2.640 -0.097 0.754 0.671

Nc1ccc(N2C=CCC2)cc1

Energy above the relaxed shape: 0.735 eV

atom x y z Fx Fy Fz
N1 3.524 -1.767 -1.960 -4.547 0.071 -3.047
C2 2.389 -1.109 -1.328 3.035 -1.075 0.431
C3 2.524 -0.791 0.034 -3.383 1.424 -0.427
C4 1.452 -0.160 0.691 -0.586 -1.136 -2.672
C5 0.199 0.073 0.000 0.950 0.604 1.317
N6 -0.869 0.713 0.691 1.866 -0.541 -1.701
C7 -1.105 0.504 2.015 -1.468 0.039 2.644
C8 -2.394 0.836 2.371 2.673 -0.541 -2.936
C9 -3.058 1.324 1.093 -0.809 1.251 1.144
C10 -2.122 0.860 -0.002 -1.108 -1.244 0.561
C11 0.119 -0.219 -1.341 2.243 -1.266 -0.164
C12 1.252 -0.852 -1.992 -2.926 1.253 -0.302
H13 4.349 -1.553 -1.558 3.130 0.945 1.510
H14 3.531 -1.525 -2.986 0.216 -0.498 1.713
H15 3.394 -0.952 0.557 1.850 -0.468 0.945
H16 1.518 0.063 1.703 0.245 0.473 1.556
H17 -0.320 0.141 2.718 -0.716 0.404 -0.926
H18 -2.759 0.840 3.330 -0.874 0.026 1.837
H19 -3.136 2.434 1.119 0.166 -0.465 -0.060
H20 -4.087 0.980 1.009 0.056 -0.201 -0.287
H21 -2.485 -0.145 -0.335 0.359 0.518 -0.106
H22 -2.077 1.535 -0.828 0.186 0.342 -0.547
H23 -0.760 -0.048 -1.895 -0.793 0.180 -0.568
H24 1.125 -1.076 -3.046 0.233 -0.097 0.083

O=[N+]([O-])c1ccc([C@H]2[C@@H]3[C@@H](c4ccco4)[C@H]23)cc1

Energy above the relaxed shape: 0.609 eV

atom x y z Fx Fy Fz
O1 -1.286 -3.481 5.120 -0.245 0.185 -0.591
N2 -1.896 -2.970 4.182 -1.251 -0.063 0.509
O3 -3.141 -3.026 4.053 1.757 0.105 -0.091
C4 -1.112 -2.193 3.193 0.867 -1.067 1.863
C5 -1.778 -1.607 2.169 -1.339 0.654 -1.223
C6 -1.052 -0.873 1.246 1.084 0.022 -0.395
C7 0.351 -0.763 1.361 0.196 -0.279 0.604
C8 1.180 -0.037 0.357 -0.053 0.431 0.492
C9 0.774 -0.069 -1.093 0.232 -0.011 0.345
C10 1.425 1.221 -1.554 -2.141 -0.712 0.635
C11 0.800 1.856 -2.745 3.103 -0.638 2.097
C12 -0.418 1.864 -3.260 -1.777 -0.607 0.148
C13 -0.344 2.653 -4.401 2.933 1.617 -1.798
C14 1.023 3.058 -4.509 -4.153 -0.882 0.164
O15 1.698 2.571 -3.478 0.071 -0.291 0.599
C16 0.549 1.157 -0.286 0.407 0.243 -0.927
C17 1.010 -1.343 2.475 -1.904 -0.901 0.221
C18 0.276 -2.108 3.418 -1.291 1.983 -3.128
H19 -2.870 -1.708 2.054 0.823 -0.038 0.272
H20 -1.525 -0.428 0.378 -0.134 -0.028 0.190
H21 2.234 0.056 0.659 -0.305 -0.198 -0.384
H22 0.066 -0.759 -1.541 0.281 0.307 -0.115
H23 2.477 1.337 -1.413 0.551 0.132 -0.165
H24 -1.277 1.336 -2.869 0.155 0.143 -0.032
H25 -1.073 2.901 -5.137 -0.440 0.027 -0.082
H26 1.486 3.723 -5.162 0.797 0.697 -0.841
H27 -0.359 1.702 -0.068 0.142 -0.112 0.028
H28 2.064 -1.296 2.589 0.729 0.238 -0.069
H29 0.710 -2.585 4.215 0.907 -0.956 1.675